Enthalpies of homolysis (calculated, isolated molecules, 298.15 K, ±0.6 kcal/mol)

**CC(=O)c1c[nH]c2cc(S)ccc12**

bond	radicals formed	enthalpy of homolysis (kcal/mol)
S-H	CC(=O)c1c[nH]c2cc([S])ccc12 + [H]	78.6
C-C	[CH3] + O=[C]c1c[nH]c2cc(S)ccc12	84.5
C-S	CC(=O)c1c[nH]c2c[c]ccc12 + [SH]	87.8
N-H	CC(=O)C1=C[N]c2cc(S)ccc21 + [H]	91.7
C-H	[CH2]C(=O)c1c[nH]c2cc(S)ccc12 + [H]	96.7
C-C	C[C]=O + Sc1ccc2[c]c[nH]c2c1	107.8
C-H	CC(=O)c1c[nH]c2cc(S)[c]cc12 + [H]	113.0
C-H	CC(=O)c1c[nH]c2cc(S)c[c]c12 + [H]	113.4
C-H	CC(=O)c1c[nH]c2[c]c(S)ccc12 + [H]	114.4
C-H	CC(=O)c1[c][nH]c2cc(S)ccc12 + [H]	118.9

**CC(=O)c1c[nH]c2cc([N+](=O)[O-])ccc12**

bond	radicals formed	enthalpy of homolysis (kcal/mol)
C-N	CC(=O)c1c[nH]c2c[c]ccc12 + O=[N+][O-]	74.7
C-C	[CH3] + O=[C]c1c[nH]c2cc([N+](=O)[O-])ccc12	85.1
N-H	CC(=O)C1=C[N]c2cc([N+](=O)[O-])ccc21 + [H]	96.1
C-H	[CH2]C(=O)c1c[nH]c2cc([N+](=O)[O-])ccc12 + [H]	96.7
C-C	C[C]=O + O=[N+]([O-])c1ccc2[c]c[nH]c2c1	107.4
C-H	CC(=O)c1c[nH]c2cc([N+](=O)[O-])c[c]c12 + [H]	114.1
C-H	CC(=O)c1c[nH]c2cc([N+](=O)[O-])[c]cc12 + [H]	115.6
C-H	CC(=O)c1c[nH]c2[c]c([N+](=O)[O-])ccc12 + [H]	116.4
C-H	CC(=O)c1[c][nH]c2cc([N+](=O)[O-])ccc12 + [H]	119.1

**CC(=O)c1ccc2c(-c3ccccc3)c[nH]c2c1**

bond	radicals formed	enthalpy of homolysis (kcal/mol)
C-C	[CH3] + O=[C]c1ccc2c(-c3ccccc3)c[nH]c2c1	84.6
N-H	CC(=O)c1ccc2c(c1)[N]C=C2c1ccccc1 + [H]	88.7
C-H	[CH2]C(=O)c1ccc2c(-c3ccccc3)c[nH]c2c1 + [H]	96.6
C-C	C[C]=O + [c]1ccc2c(-c3ccccc3)c[nH]c2c1	99.4
C-H	CC(=O)c1[c]cc2c(-c3ccccc3)c[nH]c2c1 + [H]	112.1
C-H	CC(=O)c1ccc2c(-c3[c]cccc3)c[nH]c2c1 + [H]	112.1
C-H	CC(=O)c1ccc2c(-c3c[c]ccc3)c[nH]c2c1 + [H]	112.5
C-H	CC(=O)c1c[c]c2c(-c3ccccc3)c[nH]c2c1 + [H]	112.7
C-H	CC(=O)c1ccc2c(-c3cc[c]cc3)c[nH]c2c1 + [H]	112.9
C-H	CC(=O)c1[c]c2[nH]cc(-c3ccccc3)c2cc1 + [H]	113.0
C-H	CC(=O)c1ccc2c(-c3ccccc3)[c][nH]c2c1 + [H]	119.2
C-C	CC(=O)c1ccc2[c]c[nH]c2c1 + [c]1ccccc1	125.6

**CC(=O)c1ccc2c(Br)c[nH]c2c1**

bond	radicals formed	enthalpy of homolysis (kcal/mol)
C-C	[CH3] + O=[C]c1ccc2c(Br)c[nH]c2c1	84.9
C-Br	CC(=O)c1ccc2[c]c[nH]c2c1 + [Br]	87.7
N-H	CC(=O)c1ccc2c(c1)[N]C=C2Br + [H]	90.3
C-H	[CH2]C(=O)c1ccc2c(Br)c[nH]c2c1 + [H]	96.7
C-C	C[C]=O + Brc1c[nH]c2c[c]ccc12	99.3
C-H	CC(=O)c1[c]cc2c(Br)c[nH]c2c1 + [H]	112.4
C-H	CC(=O)c1[c]c2[nH]cc(Br)c2cc1 + [H]	113.3
C-H	CC(=O)c1c[c]c2c(Br)c[nH]c2c1 + [H]	114.3
C-H	CC(=O)c1ccc2c(Br)[c][nH]c2c1 + [H]	120.7

**CC(=O)c1ccc2c(C#N)c[nH]c2c1**

bond	radicals formed	enthalpy of homolysis (kcal/mol)
C-C	[CH3] + N#Cc1c[nH]c2cc([C]=O)ccc12	85.3
N-H	CC(=O)c1ccc2c(c1)[N]C=C2C#N + [H]	94.4
C-H	[CH2]C(=O)c1ccc2c(C#N)c[nH]c2c1 + [H]	96.7
C-C	C[C]=O + N#Cc1c[nH]c2c[c]ccc12	99.0
C-H	CC(=O)c1[c]cc2c(C#N)c[nH]c2c1 + [H]	112.5
C-H	CC(=O)c1[c]c2[nH]cc(C#N)c2cc1 + [H]	113.8
C-H	CC(=O)c1c[c]c2c(C#N)c[nH]c2c1 + [H]	114.6
C-H	CC(=O)c1ccc2c(C#N)[c][nH]c2c1 + [H]	120.7
C-C	CC(=O)c1ccc2[c]c[nH]c2c1 + [C]#N	142.5

**CC(=O)c1ccc2c(C(C)=O)c[nH]c2c1**

bond	radicals formed	enthalpy of homolysis (kcal/mol)
C-C	CC(=O)c1ccc2c([C]=O)c[nH]c2c1 + [CH3]	84.6
C-C	[CH3] + CC(=O)c1c[nH]c2cc([C]=O)ccc12	85.2
N-H	CC(=O)C1=C[N]c2cc(C(C)=O)ccc21 + [H]	95.0
C-H	[CH2]C(=O)c1c[nH]c2cc(C(C)=O)ccc12 + [H]	96.7
C-H	[CH2]C(=O)c1ccc2c(C(C)=O)c[nH]c2c1 + [H]	96.7
C-C	C[C]=O + CC(=O)c1c[nH]c2c[c]ccc12	99.2
C-C	CC(=O)c1ccc2[c]c[nH]c2c1 + C[C]=O	107.7
C-H	CC(=O)c1[c]cc2c(C(C)=O)c[nH]c2c1 + [H]	112.1
C-H	CC(=O)c1c[c]c2c(C(C)=O)c[nH]c2c1 + [H]	113.5
C-H	CC(=O)c1[c]c2[nH]cc(C(C)=O)c2cc1 + [H]	113.6
C-H	CC(=O)c1ccc2c(C(C)=O)[c][nH]c2c1 + [H]	118.7

**CC(=O)c1ccc2c(C(C)C)c[nH]c2c1**

bond	radicals formed	enthalpy of homolysis (kcal/mol)
C-C	C[CH]c1c[nH]c2cc(C(C)=O)ccc12 + [CH3]	76.7
C-C	[CH3] + CC(C)c1c[nH]c2cc([C]=O)ccc12	84.5
C-H	C[C](C)c1c[nH]c2cc(C(C)=O)ccc12 + [H]	86.9
N-H	CC(=O)c1ccc2c(c1)[N]C=C2C(C)C + [H]	90.9
C-H	[CH2]C(=O)c1ccc2c(C(C)C)c[nH]c2c1 + [H]	96.7
C-C	C[C]=O + CC(C)c1c[nH]c2c[c]ccc12	99.0
C-H	[CH2]C(C)c1c[nH]c2cc(C(C)=O)ccc12 + [H]	101.4
C-C	CC(=O)c1ccc2[c]c[nH]c2c1 + C[CH]C	108.0
C-H	CC(=O)c1[c]cc2c(C(C)C)c[nH]c2c1 + [H]	112.1
C-H	CC(=O)c1c[c]c2c(C(C)C)c[nH]c2c1 + [H]	112.3
C-H	CC(=O)c1[c]c2[nH]cc(C(C)C)c2cc1 + [H]	112.8
C-H	CC(=O)c1ccc2c(C(C)C)[c][nH]c2c1 + [H]	118.2

**CC(=O)c1ccc2c(C3CC3)c[nH]c2c1**

bond	radicals formed	enthalpy of homolysis (kcal/mol)
C-C	[CH3] + O=[C]c1ccc2c(C3CC3)c[nH]c2c1	84.4
N-H	CC(=O)c1ccc2c(c1)[N]C=C2C1CC1 + [H]	88.9
C-H	[CH2]C(=O)c1ccc2c(C3CC3)c[nH]c2c1 + [H]	96.7
C-H	CC(=O)c1ccc2c([C]3CC3)c[nH]c2c1 + [H]	97.6
C-C	C[C]=O + [c]1ccc2c(C3CC3)c[nH]c2c1	99.5
C-H	CC(=O)c1ccc2c(C3[CH]C3)c[nH]c2c1 + [H]	108.8
C-H	CC(=O)c1[c]cc2c(C3CC3)c[nH]c2c1 + [H]	112.1
C-H	CC(=O)c1c[c]c2c(C3CC3)c[nH]c2c1 + [H]	112.8
C-H	CC(=O)c1[c]c2[nH]cc(C3CC3)c2cc1 + [H]	112.9
C-H	CC(=O)c1ccc2c(C3CC3)[c][nH]c2c1 + [H]	119.2
C-C	CC(=O)c1ccc2[c]c[nH]c2c1 + [CH]1CC1	119.6